Isomers (computed, isolated molecules, 298.15 K):

C8H13NO4 (±0.6 kcal/mol)

isomer                            ΔH relative to the lowest isomer listed (kcal/mol)
COC(=O)[C@@H]1CO[C@H](NC(C)=O)C1  0.0
COC[C@@H]1C(=O)NC(=O)[C@H]1CCO    1.0
CC(=O)N[C@@H](O)C(=O)OCC1CC1      15.6
CC(C)CC(=O)O/N=C\CC(=O)O          27.5
COC(=O)[C@@H]1CCN(OC(C)=O)C1      36.5

C19H27NO3 (±1 kcal/mol)

isomer                                                ΔH relative to the lowest isomer listed (kcal/mol)
CO[C@@H]1CCOC[C@@H]2C[C@H](NC(=O)c3ccccc3)CCC[C@H]21  0.0
COC(=O)OCC[C@@]1(CCc2ccc3c(c2)CC3)CCCCN1              9.6

C3H4FNO (±0.16 kcal/mol)

isomer       ΔH relative to the lowest isomer listed (kcal/mol)
O/C=C\C=N\F  0.0
O/C=C/C=N\F  3.7
O/C=C\C=N/F  3.9
O/C=C/C=N/F  4.2

C4H6N2OS (±0.18 kcal/mol)

isomer          ΔH relative to the lowest isomer listed (kcal/mol)
N#CC/C(CS)=N\O  0.0
N#CC/C(CS)=N/O  0.2